Distorted molecules: calculated positions (Å), relaxed positions (Å), forces (kJ/mol/Å, ±0.9) and work on the way back, half of force times distance (kJ/mol); atoms in the order of the SMILES, hydrogens last

## O=C(/C=C(\O)[C@H]1CO1)CCl

atom x y z x0 y0 z0 Fx Fy Fz work
O1 1.840 -0.645 1.521 1.866 -0.641 1.511 -53.9 19.0 -57.2 -0.4
C2 0.999 -1.134 0.737 1.016 -1.160 0.771 105.0 -159.6 100.5 4.7
C3 -0.063 -0.433 0.121 -0.041 -0.413 0.156 90.6 114.6 100.0 3.9
C4 -0.140 0.895 0.398 -0.132 0.925 0.391 59.0 162.7 -12.5 2.7
O5 0.717 1.613 1.162 0.704 1.598 1.164 -62.6 -134.2 -46.7 1.4
C6 -1.145 1.793 -0.229 -1.175 1.785 -0.211 11.4 8.3 152.8 1.2
C7 -1.234 1.940 -1.672 -1.249 1.935 -1.670 42.7 2.2 -106.9 -0.4
O8 -2.140 1.142 -0.940 -2.183 1.125 -0.959 -112.3 -65.5 -55.0 3.5
C9 1.133 -2.662 0.599 1.128 -2.661 0.598 8.9 46.8 -40.0 0.0
Cl10 0.319 -3.334 -0.830 0.326 -3.311 -0.846 -3.0 -6.2 -0.9 -0.1
H11 -0.773 -0.893 -0.492 -0.774 -0.886 -0.475 -78.9 -50.5 -70.5 -0.7
H12 1.355 0.928 1.514 1.359 0.929 1.497 -3.7 19.9 -4.1 0.0
H13 -1.528 2.561 0.450 -1.510 2.601 0.417 36.7 5.3 -32.3 1.0
H14 -1.648 2.852 -2.106 -1.653 2.848 -2.083 14.7 -25.5 17.5 0.2
H15 -0.552 1.350 -2.307 -0.543 1.386 -2.281 -26.4 47.2 37.7 1.2
H16 0.709 -3.125 1.475 0.679 -3.138 1.467 -25.2 -5.9 24.1 0.3
H17 2.181 -2.946 0.554 2.180 -2.923 0.554 -3.1 21.6 -6.6 0.2

Sum of the work: 18.7 kJ/mol. Energy above the relaxed shape: 18.7 kJ/mol

## OCC[C@H]1CCC=C1c1ccc(Cl)cc1

atom x y z x0 y0 z0 Fx Fy Fz work
O1 -2.036 0.159 -2.727 -1.915 0.224 -2.681 861.6 -43.7 1022.8 74.2
C2 -0.539 0.231 -3.161 -0.546 0.202 -3.077 -231.5 -755.9 890.3 49.2
C3 0.369 0.284 -1.835 0.286 0.342 -1.823 -1047.8 317.0 313.4 54.6
C4 0.143 -0.827 -0.767 0.147 -0.864 -0.886 -158.9 -244.6 -909.1 58.3
C5 1.136 -1.984 -1.348 1.053 -2.041 -1.291 16.3 203.2 256.2 0.8
C6 2.330 -1.783 -0.252 2.321 -1.895 -0.432 233.2 -215.8 -668.9 71.2
C7 1.774 -1.000 0.769 1.838 -1.081 0.735 871.6 -415.8 377.8 38.3
C8 0.727 -0.516 0.423 0.638 -0.525 0.506 -877.1 638.3 286.7 48.1
C9 -0.007 0.422 1.254 -0.123 0.352 1.406 -441.1 183.7 359.5 46.5
C10 -1.533 0.808 0.997 -1.420 0.757 1.075 506.8 -222.1 -134.2 29.1
C11 -2.191 1.574 1.942 -2.162 1.571 1.924 -124.4 20.2 -143.6 -0.5
C12 -1.623 1.959 3.146 -1.603 1.994 3.118 167.7 -124.6 -80.1 0.6
Cl13 -2.419 2.952 4.228 -2.517 3.010 4.183 -85.9 83.2 82.1 4.8
C14 -0.328 1.507 3.473 -0.313 1.616 3.474 -199.1 95.0 -92.3 3.6
C15 0.435 0.802 2.609 0.414 0.804 2.619 -279.0 -53.2 -431.3 0.7
H16 -2.396 0.223 -3.452 -2.460 0.110 -3.461 -614.2 94.8 -1116.6 19.3
H17 -0.351 0.960 -3.698 -0.335 1.027 -3.763 140.1 653.3 -522.3 40.0
H18 -0.311 -0.761 -3.484 -0.313 -0.737 -3.590 -2.9 -34.8 -126.9 6.3
H19 1.276 0.460 -2.028 1.337 0.468 -2.096 687.0 112.8 -149.6 26.5
H20 -0.095 1.387 -1.192 -0.024 1.256 -1.313 149.0 -269.2 -199.6 35.0
H21 -0.993 -1.178 -0.939 -0.900 -1.168 -0.876 242.7 78.6 118.2 15.4
H22 1.364 -2.025 -2.408 1.266 -2.053 -2.360 25.0 56.4 4.8 -1.9
H23 0.587 -2.820 -1.128 0.561 -2.981 -1.043 -76.2 -258.0 53.8 24.0
H24 3.144 -1.209 -0.918 3.121 -1.369 -0.961 -116.8 -90.4 169.5 4.9
H25 2.762 -2.784 -0.112 2.730 -2.860 -0.132 3.2 46.1 69.4 -2.5
H26 2.347 -0.992 1.687 2.423 -0.953 1.635 -42.2 77.8 17.4 -0.5
H27 -1.847 0.358 -0.042 -1.865 0.441 0.141 -25.1 151.8 230.3 27.6
H28 -3.183 1.936 1.629 -3.164 1.875 1.659 35.0 -18.8 59.8 1.8
H29 0.088 1.828 4.364 0.110 1.957 4.408 60.6 36.2 172.7 6.8
H30 1.304 0.458 2.966 1.419 0.520 2.900 322.3 -101.3 89.8 12.4

Sum of the work: 694.6 kJ/mol. Energy above the relaxed shape: 700.4 kJ/mol

## CO/C(CC(F)(F)F)=N\Cc1ccc(OC)cc1

atom x y z x0 y0 z0 Fx Fy Fz work
C1 1.228 2.417 1.495 1.228 2.417 1.495 -2.0 0.8 3.4 0.0
O2 1.535 1.030 1.395 1.535 1.030 1.395 -1.2 1.4 -0.5 0.0
C3 2.088 0.556 0.248 2.088 0.556 0.248 0.2 -3.5 -0.2 0.0
C4 2.937 1.471 -0.596 2.937 1.471 -0.596 1.4 -2.8 -0.7 0.0
C5 4.334 1.653 -0.050 4.334 1.653 -0.050 -1.6 1.9 -1.4 0.0
F6 5.042 2.462 -0.848 5.042 2.462 -0.848 -0.2 -0.2 0.0 0.0
F7 4.993 0.502 0.041 4.993 0.502 0.041 0.7 -1.4 0.1 0.0
F8 4.335 2.209 1.171 4.335 2.209 1.171 0.2 0.5 1.1 0.0
N9 1.960 -0.651 -0.107 1.960 -0.651 -0.107 -0.9 2.3 -0.6 0.0
C10 1.121 -1.517 0.727 1.121 -1.517 0.727 -7.3 -15.1 -33.3 0.0
C11 -0.335 -1.343 0.380 -0.335 -1.343 0.380 46.1 212.1 411.3 0.0
C12 -1.204 -0.644 1.220 -1.204 -0.644 1.220 6.0 49.2 93.3 0.0
C13 -2.536 -0.466 0.885 -2.536 -0.466 0.885 3.3 4.5 7.5 0.0
C14 -3.028 -0.984 -0.314 -3.028 -0.984 -0.314 -101.1 21.8 -9.2 0.0
O15 -4.348 -0.759 -0.557 -4.348 -0.759 -0.557 -3.3 5.6 8.0 0.0
C16 -4.878 -1.308 -1.748 -4.878 -1.308 -1.748 1.5 2.0 2.5 0.0
C17 -2.178 -1.683 -1.166 -2.178 -1.683 -1.166 -445.8 120.6 -3.8 0.0
C18 -0.973 -1.746 -0.675 -0.842 -1.855 -0.808 680.7 -563.2 -685.7 120.9
H19 2.126 3.029 1.506 2.126 3.029 1.506 0.2 0.0 -0.1 0.0
H20 0.565 2.726 0.686 0.565 2.726 0.686 0.8 -0.8 0.5 0.0
H21 0.708 2.531 2.442 0.708 2.531 2.442 1.0 -0.1 -2.8 0.0
H22 2.503 2.461 -0.712 2.503 2.461 -0.712 -0.4 1.4 0.4 0.0
H23 3.034 1.012 -1.575 3.034 1.012 -1.575 0.1 0.0 0.6 0.0
H24 1.428 -2.541 0.523 1.428 -2.541 0.523 -1.9 -0.1 -2.7 0.0
H25 1.271 -1.319 1.789 1.271 -1.319 1.789 -7.9 1.0 -3.1 0.0
H26 -0.828 -0.237 2.150 -0.828 -0.237 2.150 -9.0 5.9 6.7 0.0
H27 -3.214 0.066 1.535 -3.214 0.066 1.535 0.4 -0.5 -0.5 0.0
H28 -4.786 -2.395 -1.756 -4.786 -2.395 -1.756 -0.1 -1.7 -0.1 0.0
H29 -4.384 -0.896 -2.629 -4.384 -0.896 -2.629 0.0 0.9 0.1 0.0
H30 -5.928 -1.034 -1.761 -5.928 -1.034 -1.761 0.8 -0.6 -1.0 0.0
H31 -2.535 -2.097 -2.096 -2.535 -2.097 -2.096 39.2 -7.1 7.2 0.0
H32 -0.184 -2.398 -1.474 -0.184 -2.398 -1.474 -199.6 165.3 203.2 0.0

Sum of the work: 120.9 kJ/mol. Energy above the relaxed shape: 133.2 kJ/mol

## Cl/C=C/CCc1ccccc1

atom x y z x0 y0 z0 Fx Fy Fz work
Cl1 -1.991 -1.657 3.101 -1.991 -1.657 3.101 0.3 0.2 0.2 0.0
C2 -0.569 -1.542 2.127 -0.569 -1.542 2.127 0.3 0.9 1.9 0.0
C3 -0.451 -2.155 0.955 -0.451 -2.155 0.955 -5.0 -1.9 -4.5 0.0
C4 0.759 -2.028 0.087 0.759 -2.028 0.087 10.2 2.7 -3.7 0.0
C5 0.479 -1.204 -1.182 0.479 -1.204 -1.182 176.5 -17.5 -133.9 0.0
C6 0.207 0.240 -0.869 0.207 0.240 -0.869 6.4 1.0 -4.4 0.0
C7 -1.094 0.705 -0.676 -1.094 0.705 -0.676 3.3 -3.6 -1.9 0.0
C8 -1.333 2.030 -0.331 -1.333 2.030 -0.331 -0.2 1.5 0.6 0.0
C9 -0.271 2.913 -0.172 -0.271 2.913 -0.172 -1.3 -0.4 0.0 0.0
C10 1.031 2.462 -0.362 1.031 2.462 -0.362 0.5 -1.8 -0.7 0.0
C11 1.264 1.135 -0.708 1.264 1.135 -0.708 2.9 5.1 2.2 0.0
H12 0.202 -0.922 2.559 0.202 -0.922 2.559 0.0 0.1 -0.1 0.0
H13 -1.281 -2.747 0.585 -1.281 -2.747 0.585 1.9 1.4 0.9 0.0
H14 1.098 -3.023 -0.206 1.098 -3.023 -0.206 0.5 -0.7 -0.4 0.0
H15 1.571 -1.558 0.646 1.571 -1.558 0.646 -1.2 -1.2 -0.6 0.0
H16 1.428 -1.287 -1.912 1.342 -1.280 -1.846 -198.8 17.0 150.8 13.6
H17 -0.373 -1.638 -1.710 -0.373 -1.638 -1.710 7.3 -0.6 -6.2 0.0
H18 -1.925 0.022 -0.794 -1.925 0.022 -0.794 -1.8 -0.8 0.0 0.0
H19 -2.348 2.372 -0.186 -2.348 2.372 -0.186 0.4 0.0 0.1 0.0
H20 -0.456 3.944 0.094 -0.456 3.944 0.094 0.3 0.0 0.0 0.0
H21 1.863 3.143 -0.247 1.863 3.143 -0.247 -0.3 -0.6 -0.2 0.0
H22 2.280 0.791 -0.861 2.280 0.791 -0.861 -1.7 -0.4 -0.3 0.0

Sum of the work: 13.6 kJ/mol. Energy above the relaxed shape: 15.1 kJ/mol